**Acidities, calculated (isolated molecules, 298.15 K, from a machine-learned potential, ±0.019 eV)**

**COC(C)=NCO**

ion formed: atom | deprotonation enthalpy (eV)
- COC(C)=NC[O-]: O | 15.958

**COC(C)=NCS**

- COC(C)=NC[S-]: S | 15.191